## Computed reaction energies (gas phase, 298.15 K, machine-learned potential, ±2 kJ/mol)

| reaction | heat of reaction (kJ/mol) | Gibbs energy of reaction (kJ/mol) | log10 K |
| --- | --- | --- | --- |
| C#CCC(O)C(C)=O + [H][H] = C#CCC(O)C(C)O | -65.2 | -26.6 | 4.7 |